Acidities (calculated, gas phase, 298.15 K, machine-learned potential, ±0.5 kcal/mol)

**CC(=O)OCC(C)(C)C1CC1**

| ion formed | atom | deprotonation enthalpy (kcal/mol) |
| --- | --- | --- |
| [CH2-]C(=O)OCC(C)(C)C1CC1 | C | 370.3 |

**CC(=O)OCC(C)(C)CN**

| ion formed | atom | deprotonation enthalpy (kcal/mol) |
| --- | --- | --- |
| [CH2-]C(=O)OCC(C)(C)CN | C | 365.9 |
| CC(=O)OCC(C)(C)C[NH-] | N | 391.0 |

**CC(=O)OCC(C)(C)Cc1ccccc1**

| ion formed | atom | deprotonation enthalpy (kcal/mol) |
| --- | --- | --- |
| [CH2-]C(=O)OCC(C)(C)Cc1ccccc1 | C | 367.6 |